# Tautomers, calculated (gas phase, 298.15 K, from a machine-learned potential, ±1.7 kJ/mol)

tautomer A: tautomer B | ΔH (A to B) (kJ/mol) | ΔG (A to B) (kJ/mol)
CC(S)CCC(N)=O: CC(S)CC=C(N)O | 89 | 93
CC(S)CCC(N)=O: CC(S)CCC(=N)O | 49 | 51
CCC(C)CCC(=O)O: CCC(C)CC=C(O)O | 105 | 105
CCC(C)CCC(C)=O: CCC(C)CC=C(C)O | 40 | 42
CCC(C)CCC(C)=O: C=C(O)CCC(C)CC | 48 | 51
CCCC(C)C(=O)OO: CCCC(C)=C(O)OO | 109 | 106